# Proton affinities, computed (gas phase, 298.15 K, from a machine-learned potential, ±0.02 eV)

## Nc1cccc(C(=O)NCS)c1

| ion formed | atom | proton affinity (eV) |
| --- | --- | --- |
| Nc1cccc(C(=[OH+])NCS)c1 | O | 9.387 |
| [NH3+]c1cccc(C(=O)NCS)c1 | N | 9.012 |

## CC(CF)OC(=O)Cc1cccs1

| ion formed | atom | proton affinity (eV) |
| --- | --- | --- |
| CC(CF)OC(=[OH+])Cc1cccs1 | O | 8.961 |
| CC(CF)[OH+]C(=O)Cc1cccs1 | O | 8.176 |